Distorted molecules, computed positions (Å) and forces (eV/Å, ±0.009). Atoms in the order of the SMILES, hydrogens last

O/N=C(\Cc1ccncc1)c1ccc(F)cc1

Energy above the relaxed shape: 0.381 eV

atom x y z Fx Fy Fz
O1 -2.749 -1.816 -0.061 0.002 -0.002 -0.005
N2 -2.431 -0.491 0.264 0.008 0.009 0.007
C3 -1.351 -0.100 -0.310 -0.025 -0.011 0.015
C4 -0.531 -0.969 -1.223 0.005 -0.026 0.023
C5 0.598 -1.679 -0.515 0.126 -0.046 -0.038
C6 0.465 -2.168 0.781 5.491 -0.778 -3.306
C7 1.535 -2.834 1.364 0.085 0.003 -0.074
N8 2.707 -3.043 0.758 0.006 -0.020 0.034
C9 2.827 -2.571 -0.484 0.012 0.002 -0.010
C10 1.816 -1.891 -1.154 -0.019 0.024 -0.046
C11 -0.921 1.285 -0.024 -0.005 -0.003 -0.006
C12 -1.827 2.227 0.474 0.004 0.036 0.016
C13 -1.422 3.524 0.749 0.022 -0.036 -0.023
C14 -0.100 3.870 0.519 -0.047 0.030 0.023
F15 0.293 5.126 0.779 0.006 0.006 0.002
C16 0.822 2.969 0.029 0.040 -0.013 -0.012
C17 0.401 1.672 -0.245 0.017 -0.013 -0.010
H18 -3.578 -1.943 0.407 0.012 0.002 0.000
H19 -1.189 -1.712 -1.672 -0.003 0.002 0.002
H20 -0.124 -0.356 -2.025 0.011 0.010 -0.021
H21 -0.347 -2.051 1.264 -5.694 0.815 3.400
H22 1.448 -3.222 2.371 -0.003 0.009 -0.011
H23 3.780 -2.743 -0.969 -0.018 0.006 0.010
H24 1.983 -1.532 -2.162 0.002 -0.006 0.023
H25 -2.852 1.934 0.640 -0.009 -0.005 -0.002
H26 -2.111 4.265 1.126 -0.007 0.007 0.007
H27 1.845 3.277 -0.131 -0.014 -0.002 0.003
H28 1.124 0.958 -0.614 -0.005 0.003 0.000

Bond to hydrogen, length, relaxed length, force on H away from its neighbour:
O1–H18 0.960 0.960 -0.011
C4–H19 1.089 1.089 0.000
C4–H20 1.088 1.088 0.025
C6–H21 0.952 1.081 6.682
C7–H22 1.083 1.083 -0.013
C9–H23 1.083 1.083 -0.021
C10–H24 1.083 1.083 -0.023
C12–H25 1.079 1.079 0.010
C13–H26 1.080 1.080 0.012
C16–H27 1.080 1.080 -0.014
C17–H28 1.081 1.081 -0.005

C=CCCC(=O)/N=C\c1ccc(OC)cc1

Energy above the relaxed shape: 0.168 eV

atom x y z Fx Fy Fz
C1 -1.047 2.953 1.285 -0.028 -0.016 0.005
C2 -1.917 1.950 1.167 0.040 0.018 0.047
C3 -2.349 1.080 2.308 -0.004 -0.006 0.009
C4 -1.784 -0.335 2.228 0.023 -0.010 -0.015
C5 -2.321 -1.129 1.056 -0.047 0.009 -0.024
O6 -3.205 -0.737 0.327 0.042 -0.020 0.029
N7 -1.800 -2.419 0.972 -0.041 0.029 0.022
C8 -0.715 -2.748 0.396 0.035 -0.027 -0.023
C9 0.246 -1.923 -0.346 0.040 0.017 -0.012
C10 1.511 -2.473 -0.596 0.003 -0.031 0.012
C11 2.492 -1.752 -1.245 -0.045 -0.006 0.015
C12 2.222 -0.451 -1.677 -0.010 0.151 -0.066
O13 3.240 0.184 -2.303 0.002 0.021 -0.012
C14 3.000 1.509 -2.747 0.043 -0.005 0.022
C15 0.963 0.107 -1.460 -0.592 2.372 -0.798
C16 -0.014 -0.630 -0.800 -0.044 0.116 -0.035
H17 -0.610 3.208 2.242 0.002 -0.001 -0.001
H18 -0.758 3.552 0.434 0.004 0.007 -0.013
H19 -2.346 1.720 0.200 -0.011 -0.006 -0.033
H20 -2.025 1.530 3.248 -0.003 -0.002 -0.013
H21 -3.438 1.016 2.325 -0.002 0.009 0.004
H22 -2.018 -0.899 3.132 -0.007 0.003 0.005
H23 -0.693 -0.317 2.149 -0.007 0.003 0.004
H24 -0.435 -3.798 0.476 -0.003 0.006 0.001
H25 1.723 -3.481 -0.262 -0.001 0.006 -0.005
H26 3.469 -2.170 -1.434 0.010 0.003 0.000
H27 2.748 2.162 -1.910 0.004 -0.001 -0.019
H28 3.927 1.842 -3.202 0.003 -0.015 0.000
H29 2.200 1.536 -3.487 -0.003 0.005 -0.011
H30 0.703 1.202 -1.834 0.602 -2.614 0.903
H31 -0.989 -0.186 -0.670 -0.004 -0.014 0.005

Bond to hydrogen, length, relaxed length, force on H away from its neighbour:
C1–H17 1.083 1.083 0.000
C1–H18 1.080 1.080 0.015
C2–H19 1.083 1.083 0.035
C3–H20 1.091 1.091 -0.013
C3–H21 1.091 1.091 0.002
C4–H22 1.091 1.091 0.004
C4–H23 1.094 1.094 -0.007
C8–H24 1.090 1.090 -0.006
C10–H25 1.083 1.083 -0.007
C11–H26 1.079 1.079 0.008
C14–H27 1.091 1.091 -0.016
C14–H28 1.085 1.085 -0.002
C14–H29 1.090 1.090 0.010
C15–H30 1.186 1.079 -2.830
C16–H31 1.079 1.079 -0.002

Cc1ccc(CC(=O)/N=C/C(=O)O)cc1

Energy above the relaxed shape: 9.594 eV

atom x y z Fx Fy Fz
C1 -1.984 3.041 0.964 8.519 -0.620 7.462
C2 -1.354 1.876 0.441 -0.252 -5.566 -4.509
C3 -0.630 2.008 -0.935 -5.735 8.962 9.997
C4 -0.177 1.005 -1.446 1.537 -10.622 -5.526
C5 -0.669 -0.342 -1.038 3.396 -1.353 0.065
C6 -0.032 -1.546 -1.798 -1.406 -1.562 -1.518
C7 1.436 -1.748 -1.572 4.532 3.656 -3.361
O8 2.277 -1.397 -2.549 -3.712 -2.481 5.476
N9 1.875 -1.962 -0.158 -5.344 -26.072 -27.366
C10 1.976 -1.216 0.536 4.878 26.780 23.285
C11 2.391 -1.536 1.912 1.984 0.424 7.748
O12 2.652 -0.663 2.895 -1.495 -5.161 -5.968
O13 2.520 -2.992 2.120 -1.165 3.156 -1.406
C14 -1.217 -0.646 0.229 0.520 3.026 -3.720
C15 -1.725 0.441 0.849 0.797 6.388 1.221
H16 -1.188 3.911 0.973 -1.483 -1.434 -0.083
H17 -2.024 2.741 2.159 -0.292 1.218 -2.526
H18 -2.810 3.436 0.758 -6.972 2.442 -2.474
H19 -0.624 3.068 -1.152 0.731 -0.187 -0.844
H20 0.216 1.064 -2.447 0.638 -0.331 -0.157
H21 -0.521 -2.518 -1.519 0.073 0.928 0.191
H22 -0.178 -1.550 -2.952 0.377 0.524 1.954
H23 2.042 -0.117 0.400 -0.594 0.025 -0.106
H24 2.092 -3.390 1.290 1.012 0.859 1.386
H25 -1.528 -1.560 0.536 -0.405 -2.846 0.582
H26 -2.294 0.382 1.762 -0.140 -0.150 0.197

Bond to hydrogen, length, relaxed length, force on H away from its neighbour:
C1–H16 1.179 1.088 -2.060
C1–H17 1.233 1.088 -2.736
C1–H18 0.938 1.091 7.707
C3–H19 1.082 1.082 -0.010
C4–H20 1.077 1.082 0.361
C6–H21 1.123 1.090 -0.787
C6–H22 1.163 1.087 -1.988
C10–H23 1.109 1.088 0.002
O13–H24 1.015 0.972 -1.897
C14–H25 1.013 1.082 2.868
C15–H26 1.077 1.083 0.249